## Vibrations (computed, isolated molecules, harmonic)

### C=CCC/C(C#CC)=N/C, C9H13N

Frequencies (harmonic, cm-1): 8, 37, 49, 83, 92, 102, 117, 172, 269, 279, 294, 322, 366, 431, 470, 593, 606, 673, 726, 786, 935, 940, 977, 1011, 1026, 1044, 1053, 1057, 1074, 1123, 1137, 1174, 1229, 1274, 1294, 1320, 1329, 1376, 1419, 1438, 1459, 1480, 1490, 1490, 1496, 1499, 1501, 1677, 1694, 2288, 3020, 3029, 3047, 3050, 3080, 3101, 3110, 3114, 3125, 3128, 3139, 3147, 3234
Zero-point energy: 123.1 kcal/mol
Entropy at 298.15 K (vibrations below 60 cm^-1 counted as 60): 471.7 J/(mol K)
Rotational constants (GHz): 1.514, 0.726, 0.510

### C=CCC/C(C#CC)=N\C, C9H13N

Frequencies (harmonic, cm-1): 15, 33, 64, 85, 98, 110, 123, 203, 271, 281, 320, 349, 401, 435, 451, 543, 624, 685, 697, 847, 891, 937, 945, 1018, 1024, 1049, 1054, 1057, 1077, 1090, 1137, 1156, 1187, 1260, 1310, 1325, 1351, 1366, 1419, 1432, 1461, 1482, 1490, 1491, 1492, 1502, 1524, 1675, 1694, 2300, 3018, 3036, 3049, 3055, 3086, 3088, 3122, 3122, 3128, 3133, 3139, 3147, 3234
Zero-point energy: 123.2 kcal/mol
Entropy at 298.15 K (vibrations below 60 cm^-1 counted as 60): 465.6 J/(mol K)
Rotational constants (GHz): 1.648, 0.778, 0.597

### O=[N+]([O-])[C@@H]1N[C@@H]1C(F)(F)F, C3H3F3N2O2

Frequencies (harmonic, cm-1): 25, 62, 143, 185, 245, 309, 391, 453, 510, 535, 596, 645, 670, 780, 828, 857, 918, 963, 1107, 1123, 1169, 1181, 1217, 1220, 1288, 1324, 1384, 1402, 1484, 1625, 3182, 3218, 3473
Zero-point energy: 49.3 kcal/mol
Entropy at 298.15 K (vibrations below 60 cm^-1 counted as 60): 388.1 J/(mol K)
Rotational constants (GHz): 2.327, 1.062, 0.974

### C/C=C/C(=O)CS(C)(=O)=O, C6H10O3S

Frequencies (harmonic, cm-1): 31, 66, 108, 132, 168, 191, 202, 211, 260, 284, 350, 394, 448, 498, 510, 546, 627, 719, 780, 828, 882, 920, 964, 980, 991, 995, 1069, 1103, 1147, 1189, 1238, 1298, 1323, 1342, 1360, 1379, 1416, 1450, 1458, 1462, 1487, 1493, 1693, 1720, 3039, 3067, 3088, 3103, 3134, 3156, 3173, 3173, 3180, 3186
Zero-point energy: 98.7 kcal/mol
Entropy at 298.15 K (vibrations below 60 cm^-1 counted as 60): 441.2 J/(mol K)
Rotational constants (GHz): 1.826, 0.774, 0.630

### NC[C@@H](O)[C@@H](O)CC(F)F, C5H11F2NO2

Frequencies (harmonic, cm-1): 50, 72, 95, 130, 135, 202, 260, 276, 316, 341, 381, 471, 485, 534, 554, 581, 630, 704, 832, 872, 896, 952, 994, 1037, 1076, 1096, 1100, 1139, 1154, 1169, 1192, 1242, 1285, 1310, 1327, 1328, 1366, 1397, 1404, 1406, 1435, 1464, 1472, 1475, 1512, 1662, 2981, 3028, 3029, 3063, 3107, 3119, 3136, 3519, 3608, 3698, 3790
Zero-point energy: 109.9 kcal/mol
Entropy at 298.15 K (vibrations below 60 cm^-1 counted as 60): 432.5 J/(mol K)
Rotational constants (GHz): 2.648, 0.593, 0.543

### CC(=O)NCCP(C)C, C6H14NOP

Frequencies (harmonic, cm-1): 27, 42, 46, 66, 117, 164, 192, 209, 227, 273, 287, 330, 419, 466, 498, 604, 645, 660, 707, 732, 797, 821, 854, 896, 934, 965, 980, 1012, 1033, 1060, 1131, 1200, 1240, 1286, 1317, 1330, 1341, 1396, 1408, 1454, 1467, 1471, 1477, 1480, 1481, 1488, 1495, 1554, 1747, 3019, 3023, 3026, 3057, 3058, 3086, 3111, 3113, 3123, 3124, 3128, 3137, 3156, 3645
Zero-point energy: 123.8 kcal/mol
Entropy at 298.15 K (vibrations below 60 cm^-1 counted as 60): 462.6 J/(mol K)
Rotational constants (GHz): 2.645, 0.624, 0.604